Computed geometry (gas phase, Å, at the energy minimum):

42
C14H19N3O5S
H 1.1309 0.9849 -2.7525
C 0.6985 1.7578 -2.1170
H -0.9832 2.5376 -0.1071
O 2.3322 -0.3305 -0.9674
C -1.6420 -1.6067 0.6266
C -0.7514 -0.5200 0.5893
H 1.6068 3.3847 -3.1811
H 1.6218 4.9823 -1.2473
O 1.8687 -0.2045 3.0279
H 2.5124 1.4442 -0.2051
H -2.3203 -2.0801 -2.4921
N -2.1920 -2.1453 -0.4430
H 2.5822 2.7867 -1.8638
H -1.1831 -4.9493 0.4313
H -3.0010 -3.6499 1.0406
C 0.8755 3.5645 0.1915
N 1.8175 0.7098 -0.1368
C -1.8649 -1.6146 -1.6280
H -0.2947 1.9932 -2.5082
C -0.1663 -0.0058 1.8571
H 2.2903 -1.0927 -0.3752
H 0.4276 4.3127 0.8475
C -1.0028 -0.5459 -1.7830
H 1.8667 3.3542 0.6006
C -2.5229 -3.3892 1.9833
H -0.0119 -3.7884 1.1092
H -0.7801 -0.1825 -2.7731
H -0.0488 -5.4572 1.7076
N 1.2056 -0.6663 2.1289
C 1.5539 3.0194 -2.1554
H 0.0026 4.3958 -1.5898
C 0.0255 2.2942 0.2345
C -0.6567 -4.6386 1.3365
O -1.5804 -4.3186 2.3675
O 1.4856 -1.6715 1.4851
C 0.9912 4.0931 -1.2332
C 0.5488 1.1875 -0.6999
H -3.2364 -3.3058 2.7953
H -0.7462 -0.3514 2.7096
C -0.4245 0.0220 -0.6465
S -0.0989 1.7769 1.9795
O -1.9362 -2.0867 1.8563

Structure: COCOc1nccc2c1[C@@H]([N+](=O)[O-])S[C@H]1CCCC[C@]21NO

37
C13H20N2O2
C -1.2868 -2.7634 -3.0006
C 0.2151 1.3169 -1.1690
C 0.0479 1.8183 -2.4638
C 0.7613 1.9612 0.0791
H 1.3147 3.1760 2.5109
H 1.4386 2.4185 4.0973
O -0.8267 -2.0376 -1.8466
H -2.5625 -3.6555 -0.8392
H 2.7244 2.4868 0.8705
H -0.6515 0.1450 3.6357
O -1.5429 -4.0529 -2.6041
C 0.4125 -0.0301 3.4623
C -0.5357 -0.7413 -2.0389
N -0.3948 1.0695 -3.4628
C -2.7017 -4.1615 -1.7942
H -0.6275 -1.0202 0.8927
C -0.0849 -0.0005 -0.9408
C 2.2875 2.0255 -0.0135
H -0.8062 1.3018 1.3778
C 0.2289 0.9988 1.1785
H 2.5878 2.6086 -0.8835
H -0.5012 -2.7837 -3.7501
H -3.5672 -3.7345 -2.3070
H 0.9188 0.0150 4.4263
H -0.1424 2.6594 3.3563
H 0.3690 2.9696 0.2174
H 2.7112 1.0262 -0.1228
N -0.6860 -0.2226 -3.2473
H 1.0981 -0.9303 0.5819
H 0.5279 -1.0398 3.0709
C 0.8981 2.3992 3.1512
H 0.2631 2.8470 -2.7200
C 0.9748 1.0186 2.5079
C 0.1554 -0.3818 0.4878
H -2.8674 -5.2202 -1.6247
H 2.0248 0.7757 2.3170
H -2.1748 -2.2617 -3.3924

Structure: COCOc1nncc2c1C[C@@H](C(C)C)[C@H]2C

14
C3H5N3O2S
C 2.5124 0.4417 0.1141
C -1.3488 -0.6245 -0.4704
H 2.3451 -0.1190 -0.8043
N -3.4232 0.0800 -0.5127
H 3.5313 0.2917 0.4528
H 0.1329 1.2061 0.5570
N -2.1992 0.2221 0.0531
H -0.2209 -0.0239 1.8187
H 2.3390 1.5042 -0.0680
O -0.0824 -0.7316 -0.1264
O 1.6652 -0.0263 1.1562
C 0.3443 0.1973 0.9188
N -3.5350 -0.8101 -1.4154
S -2.0606 -1.6075 -1.6735

Structure: COCOc1nnns1

32
C7H14FN2O5PS2
C 2.3202 -1.1439 2.6392
O -0.7737 -2.0353 0.6193
H 1.6548 1.9534 1.3493
H -1.9959 -2.2680 -2.1257
H -1.8381 -1.2091 -3.5560
H -2.5175 0.2764 1.7322
H -3.1815 -0.9688 -2.4181
C 0.0027 -0.5820 -1.8557
H 0.2459 -1.6043 -1.5492
N -0.6464 2.3270 -2.1835
O -1.7950 2.7260 -2.2233
H 0.2448 1.5124 2.3190
S -0.6584 -0.8524 1.4179
F 0.7328 3.1701 -0.5659
H 2.8928 -0.7261 0.6175
C -0.0533 2.0792 -0.8211
O 0.0871 2.1347 -3.1417
P 1.0410 0.5544 -0.8399
H 3.3109 -1.5537 2.8208
H 0.3180 -0.4390 -2.8936
H -2.1605 0.0644 0.0749
C 2.0109 -1.0844 1.1499
C 1.1691 1.1378 1.8832
H 1.5785 -1.7184 3.1863
O -0.7018 -0.9468 2.8437
C -2.1376 -1.2550 -2.5070
H 1.7308 -2.0572 0.7456
C 0.8847 -0.0458 0.9353
O -1.3831 -0.3309 -1.7362
N -1.8102 0.2391 1.0116
S 2.3089 0.5799 3.1927
H -0.8809 2.0664 -0.1213

Structure: COC[P@@]([C@@H](F)[N+](=O)[O-])[C@@]1(S(N)(=O)=O)CCSC1

32
C7H14FN2O5PS2
C 0.8576 0.5202 1.7297
H -3.1570 -0.4931 3.0992
H 0.6879 3.4715 0.1046
C 0.0296 -1.5896 -1.9112
H 0.4185 3.3727 -1.5711
H 3.9659 1.0084 0.8385
N -0.1856 -3.0530 -2.2193
O -1.3544 1.8387 0.3921
H 3.1999 2.3454 -0.0316
F 1.1993 -1.2184 -2.4742
O -1.2706 -3.4868 -1.8541
C -1.6979 -1.2539 0.2982
S -0.2955 1.5752 -0.5325
P 0.1135 -1.4319 -0.0330
H 2.6709 -0.5693 -0.2137
O 0.6940 -3.6751 -2.7683
H -0.1039 0.7679 2.1666
C 3.0150 1.4327 0.5273
H -2.1748 -2.1980 0.0206
C -3.1374 -0.6415 2.0238
N 0.6683 2.8869 -0.7205
H -2.1466 -0.4486 -0.2915
H -3.4252 0.2833 1.5192
C 2.2159 0.4174 -0.3114
H 2.2337 0.6785 -1.3657
O -0.6084 1.1648 -1.8705
H -0.7957 -1.0602 -2.3776
S 2.0292 1.8723 1.9925
H -3.8364 -1.4377 1.7547
C 0.7705 0.3170 0.2104
O -1.8115 -1.0003 1.6793
H 1.2310 -0.3956 2.1895

Structure: COC[P@@]([C@@H](F)[N+](=O)[O-])[C@]1(S(N)(=O)=O)CCSC1

32
C7H14FN2O5PS2
P -0.9213 0.4449 -0.2442
C 2.0183 -2.0903 1.1772
C 1.3878 -1.3791 -0.0116
H -0.8419 -0.0525 -2.6747
H -0.8108 -2.1637 2.1193
N -0.6882 2.0226 -2.4584
O 0.1963 2.8461 -2.5696
O -1.0648 -2.2311 -1.8557
H 1.8736 -0.4164 -0.1422
H -0.1988 4.8920 0.5979
O -0.5017 -3.7334 0.0467
C 0.4130 3.9966 0.6403
H -2.8614 -3.2263 0.5472
H 1.1742 1.7254 -0.0514
H 1.5096 -1.9349 -0.9415
C -0.2999 -1.2403 1.8567
O -0.4566 2.8947 0.4559
F 1.0233 0.4886 -2.1818
H 3.1014 -1.9934 1.1852
H 0.4818 1.3795 1.5426
S 1.3417 -1.2294 2.6148
C -0.3146 0.6267 -2.0127
H -0.8893 -0.4125 2.2507
C -0.1110 -1.1527 0.3135
C 0.2380 1.6696 0.5148
S -1.0261 -2.5002 -0.4497
H 1.1631 4.0299 -0.1537
N -2.5318 -2.3483 0.1736
H 0.9132 3.9408 1.6108
H 1.7438 -3.1423 1.2095
H -3.1817 -1.9067 -0.4602
O -1.8794 2.1959 -2.6495

Structure: COC[P@@]([C@H](F)[N+](=O)[O-])[C@@]1(S(N)(=O)=O)CCSC1